# Reaction enthalpies from bond strengths, calculated (isolated molecules, 298.15 K, bond dissociation enthalpies in kcal/mol, ±0.6 kcal/mol)

FC(F)(F)c1nc(Cl)cc(C2CC2)n1 + Cl -> FC(F)(F)c1nc(Cl)cc(Cl)n1 + C1CC1: ΔH 16.5 kcal/mol
  broken: C-C in FC(F)(F)c1nc(Cl)cc(C2CC2)n1 114.7, Cl-H in Cl 103.0
  formed: C-Cl in FC(F)(F)c1nc(Cl)cc(Cl)n1 92.5, C-H in C1CC1 108.7